## Reaction thermochemistry, computed (isolated molecules, 298.15 K, machine-learned potential, ±2 kJ/mol)

reaction: type | heat of reaction (kJ/mol)
CNC(N)=S + ClCl = NC(=S)NCCl + Cl: chlorination of a saturated carbon | -125
C=NOC(=O)C[SiH3] + [H][H] = CNOC(=O)C[SiH3]: hydrogenation of the C=N bond | -93
C=NOC(=O)C[SiH3] + C = C=NOC(C)=O + C[SiH3]: exchange of groups with methane | 4
C=NOC(=O)C[SiH3] + C = C=NOC=O + CC[SiH3]: exchange of groups with methane | 41
C=NOC(=O)C[SiH3] + ClCl = C=NOC(=O)C([SiH3])Cl + Cl: chlorination of a saturated carbon | -94